## Calculated enthalpies of homolysis of CCCC(O)CN (isolated molecules, 298.15 K, ±0.019 eV)

bond: radicals formed, enthalpy of homolysis (eV)
O-H: CCCC([O])CN + hydrogen atom ([H]), 4.656
C-H: [CH2]CCC(O)CN + hydrogen atom ([H]), 4.435
C-H: CC[CH]C(O)CN + hydrogen atom ([H]), 4.357
N-H: CCCC(O)C[NH] + hydrogen atom ([H]), 4.349
C-H: C[CH]CC(O)CN + hydrogen atom ([H]), 4.288
C-O: CCC[CH]CN + hydroxyl radical ([OH]), 4.282
C-H: CCC[C](O)CN + hydrogen atom ([H]), 4.046
C-H: CCCC(O)[CH]N + hydrogen atom ([H]), 4.045
C-C: ethyl radical ([CH2]C) + [CH2]C(O)CN, 3.886
C-C: methyl radical ([CH3]) + [CH2]CC(O)CN, 3.880
C-N: [CH2]C(O)CCC + amino radical ([NH2]), 3.855
C-C: [CH2]CC + NC[CH]O, 3.713
C-C: CCC[CH]O + [CH2]N, 3.570